Reaction thermochemistry, calculated (gas phase, 298.15 K, machine-learned potential, ±0.02 eV)

reaction                                                                                        type                                                                heat of reaction (eV)  Gibbs energy of reaction (eV)
O=[N+]([O-])C1(O)COCC1Cl + Cl (hydrogen chloride) ⇌ O=[N+]([O-])C1(O)CCOC1 + ClCl (chlorine)    reverse of the chlorination of a saturated carbon                   1.184                  1.159
O=[N+]([O-])C1=COCC1 + O (water) ⇌ O=[N+]([O-])C1(O)CCOC1                                       reverse of the loss of water                                        -0.503                 0.018
NC1(O)CCOC1 + 2 O (water) ⇌ O=[N+]([O-])C1(O)CCOC1 + 3 [H][H] (hydrogen)                        reverse of the reduction of the nitro group with hydrogen           4.640                  4.498
O=[N+]([O-])C1(O)COC(Cl)C1 + Cl (hydrogen chloride) ⇌ O=[N+]([O-])C1(O)CCOC1 + ClCl (chlorine)  reverse of the chlorination of a saturated carbon                   1.399                  1.368
O=[N+]([O-])C1=CCOC1 + O (water) ⇌ O=[N+]([O-])C1(O)CCOC1                                       reverse of the loss of water                                        -0.749                 -0.223
C#CCCCNC ⇌ C#CCCC=NC + [H][H] (hydrogen)                                                        reverse of the hydrogenation of the C=N bond                        0.832                  0.446
C#C (acetylene) + CCCC=NC ⇌ C#CCCC=NC + C (methane)                                             reverse of the exchange of groups with methane                      -0.338                 -0.331
C#CCC(Cl)C=NC + Cl (hydrogen chloride) ⇌ C#CCCC=NC + ClCl (chlorine)                            reverse of the chlorination of a saturated carbon                   1.221                  1.197
C=CCCC=NC ⇌ C#CCCC=NC + [H][H] (hydrogen)                                                       reverse of the hydrogenation of the C#C bond to C=C                 1.713                  1.333
C#CCCC + C=NC ⇌ C#CCCC=NC + C (methane)                                                         reverse of the exchange of groups with methane                      -0.363                 -0.293
C#CCCC=NCCl + Cl (hydrogen chloride) ⇌ C#CCCC=NC + ClCl (chlorine)                              reverse of the chlorination of a saturated carbon                   1.207                  1.192
COCC(Cl)[SiH2]CF + Cl (hydrogen chloride) ⇌ COCC[SiH2]CF + ClCl (chlorine)                      reverse of the chlorination of a saturated carbon                   1.177                  1.170
FC[SiH2]CCOCCl + Cl (hydrogen chloride) ⇌ COCC[SiH2]CF + ClCl (chlorine)                        reverse of the chlorination of a saturated carbon                   1.370                  1.357
CCOC + C[SiH2]CF ⇌ COCC[SiH2]CF + C (methane)                                                   reverse of the exchange of groups with methane                      -0.043                 0.064
CC[SiH2]CF + COC (dimethyl ether) ⇌ COCC[SiH2]CF + C (methane)                                  reverse of the exchange of groups with methane                      -0.307                 -0.221
NCC(O)(O)C=CCCl ⇌ NCC(=O)C=CCCl + O (water)                                                     reverse of the hydration of the carbonyl group                      0.303                  -0.243
C=CCCl + CC(=O)CN ⇌ NCC(=O)C=CCCl + C (methane)                                                 reverse of the exchange of groups with methane                      -0.220                 -0.109
NCC(=O)C(O)CCCl ⇌ NCC(=O)C=CCCl + O (water)                                                     reverse of the addition of water to the C=C bond                    0.500                  -0.043
NCC(=O)C1CC=CCC1CCl ⇌ NCC(=O)C=CCCl + C=CC=C (1,3-butadiene)                                    reverse of the Diels-Alder reaction with 1,3-butadiene              1.754                  1.088
NCC(=O)C(Br)CCCl ⇌ NCC(=O)C=CCCl + Br (hydrogen bromide)                                        reverse of the addition of hydrogen bromide to the C=C bond         0.678                  0.187
NCC(=O)CCCCl ⇌ NCC(=O)C=CCCl + [H][H] (hydrogen)                                                reverse of the hydrogenation of the C=C bond                        1.296                  0.903
N#CC(O)(C=CCCl)CN ⇌ NCC(=O)C=CCCl + C#N (hydrogen cyanide)                                      reverse of the addition of hydrogen cyanide to the carbonyl group   0.411                  -0.116
NCC(=O)C=CCO + Cl (hydrogen chloride) ⇌ NCC(=O)C=CCCl + O (water)                               reverse of the exchange of chlorine for hydroxyl                    -0.230                 -0.248
CN(C)C1CCC(O)C1 ⇌ CN(C)C1C=CCC1 + O (water)                                                     reverse of the addition of water to the C=C bond                    0.458                  -0.050
CN(C)C1CCCC1 (dimethylaminocyclopentane) ⇌ CN(C)C1C=CCC1 + [H][H] (hydrogen)                    reverse of the hydrogenation of the C=C bond                        1.166                  0.812
CN(C)C1CCCC1O ⇌ CN(C)C1C=CCC1 + O (water)                                                       reverse of the addition of water to the C=C bond                    0.506                  0.014
CN(C)C1CCC(Br)C1 ⇌ CN(C)C1C=CCC1 + Br (hydrogen bromide)                                        reverse of the addition of hydrogen bromide to the C=C bond         0.731                  0.259
CN(C)C1CCC(Cl)C1 ⇌ CN(C)C1C=CCC1 + Cl (hydrogen chloride)                                       reverse of the addition of hydrogen chloride to the C=C bond        0.649                  0.180
CN(C)C1(Cl)C=CCC1 + Cl (hydrogen chloride) ⇌ CN(C)C1C=CCC1 + ClCl (chlorine)                    reverse of the chlorination of a saturated carbon                   1.635                  1.616
CN(C)C1CCCC1Br ⇌ CN(C)C1C=CCC1 + Br (hydrogen bromide)                                          reverse of the addition of hydrogen bromide to the C=C bond         0.707                  0.228
CN(C)C1CCCC1Cl ⇌ CN(C)C1C=CCC1 + Cl (hydrogen chloride)                                         reverse of the addition of hydrogen chloride to the C=C bond        0.626                  0.152
CS(=O)c1ccc(S)[nH]1 + O (water) ⇌ CSc1ccc(S)[nH]1 + OO (hydrogen peroxide)                      reverse of the oxidation of the sulfur atom with hydrogen peroxide  2.244                  2.182
CSc1cc([N+](=O)[O-])c(S)[nH]1 + O (water) ⇌ CSc1ccc(S)[nH]1 + O[N+](=O)[O-] (nitric acid)       reverse of the nitration of the aromatic ring with nitric acid      1.377                  1.317
Sc1ccc(SCCl)[nH]1 + Cl (hydrogen chloride) ⇌ CSc1ccc(S)[nH]1 + ClCl (chlorine)                  reverse of the chlorination of a saturated carbon                   1.281                  1.256
CSc1[nH]c(S)cc1[N+](=O)[O-] + O (water) ⇌ CSc1ccc(S)[nH]1 + O[N+](=O)[O-] (nitric acid)         reverse of the nitration of the aromatic ring with nitric acid      1.322                  1.255
CSc1[nH]c(S)cc1Cl + Cl (hydrogen chloride) ⇌ CSc1ccc(S)[nH]1 + ClCl (chlorine)                  reverse of the chlorination of the aromatic ring                    1.262                  1.253
CSc1cc(Cl)c(S)[nH]1 + Cl (hydrogen chloride) ⇌ CSc1ccc(S)[nH]1 + ClCl (chlorine)                reverse of the chlorination of the aromatic ring                    1.177                  1.163